Bonds broken and formed, calculated (gas phase, 298.15 K, bond dissociation enthalpies in kJ/mol, ±2 kJ/mol)

O=C(C[N+](=O)[O-])OP(=O)(O)O + ammonia (N) → NC[N+](=O)[O-] + O=COP(=O)(O)O: ΔH 26.7 kJ/mol
  broken: C-C in O=C(C[N+](=O)[O-])OP(=O)(O)O 370.0, N-H in ammonia (N) 448.6
  formed: C-N in NC[N+](=O)[O-] 372.2, C-H in O=COP(=O)(O)O 419.7

Nc1ccc(CO[N+](=O)[O-])cc1 + bromine (BrBr) → O=[N+]([O-])OCBr + Nc1ccc(Br)cc1: ΔH -0.9 kJ/mol
  broken: C-C in Nc1ccc(CO[N+](=O)[O-])cc1 436.5, Br-Br in bromine (BrBr) 192.5
  formed: C-Br in O=[N+]([O-])OCBr 282.8, C-Br in Nc1ccc(Br)cc1 347.1

NCc1nc(O)cs1 + methane (C) → methanol (CO) + NCc1nccs1: ΔH 56.8 kJ/mol
  broken: O-C in NCc1nc(O)cs1 480.6, C-H in methane (C) 438.0
  formed: O-C in methanol (CO) 384.1, C-H in NCc1nccs1 477.7

O=C1CCCN1CO + chloromethane (CCl) → methanol (CO) + O=C1CCCN1CCl: ΔH 19.8 kJ/mol
  broken: O-C in O=C1CCCN1CO 381.9, C-Cl in chloromethane (CCl) 349.7
  formed: O-C in methanol (CO) 384.1, C-Cl in O=C1CCCN1CCl 327.7